## Acidities of Cc1cnc(CCO)o1, computed (isolated molecules, 298.15 K, ±0.5 kcal/mol)

ion formed,atom,deprotonation enthalpy (kcal/mol)
Cc1cnc(CC[O-])o1,O,374.0